Deprotonation enthalpies, computed (gas phase, 298.15 K, ±2 kJ/mol)

NC(=O)C1CCN(O)C1:

ion formed	atom	deprotonation enthalpy (kJ/mol)
[NH-]C(=O)C1CCN(O)C1	N	1498.4
NC(=O)[C-]1CCN(O)C1	C	1558.5

C#CCCCCN:

ion formed	atom	deprotonation enthalpy (kJ/mol)
[C-]#CCCCCN	C	1573.2
C#CCCCC[NH-]	N	1642.4

CP(C)C(O)(O)CC#N:

ion formed	atom	deprotonation enthalpy (kJ/mol)
CP(C)C([O-])(O)CC#N	O	1430.1
CP(C)C(O)(O)[CH-]C#N	C	1499.6

CS(=O)(=O)CCC(=O)O:

ion formed	atom	deprotonation enthalpy (kJ/mol)
CS(=O)(=O)CCC(=O)[O-]	O	1381.7
CS(=O)(=O)C[CH-]C(=O)O	C	1451.4
[CH2-]S(=O)(=O)CCC(=O)O	C	1468.1
CS(=O)(=O)[CH-]CC(=O)O	C	1472.0

CC=C(C)O:

ion formed	atom	deprotonation enthalpy (kJ/mol)
CC=C(C)[O-]	O	1498.9

C=CCC(C#CC)=NO:

ion formed	atom	deprotonation enthalpy (kJ/mol)
C=CCC(C#CC)=N[O-]	O	1479.0

CC(=O)NCSCCN:

ion formed	atom	deprotonation enthalpy (kJ/mol)
CC(=O)[N-]CSCCN	N	1462.9
[CH2-]C(=O)NCSCCN	C	1528.8

NC(=O)C1(O)CCC1F:

ion formed	atom	deprotonation enthalpy (kJ/mol)
[NH-]C(=O)C1(O)CCC1F	N	1453.6
NC(=O)C1([O-])CCC1F	O	1478.3

COC(=O)CP(C)(C)=O:

ion formed	atom	deprotonation enthalpy (kJ/mol)
COC(=O)[CH-]P(C)(C)=O	C	1453.8

C#CCC(N)C=O:

ion formed	atom	deprotonation enthalpy (kJ/mol)
C#CC[C-](N)C=O	C	1497.0
[C-]#CCC(N)C=O	C	1548.8
C#CCC([NH-])C=O	N	1573.9